Calculated reaction energies (gas phase, 298.15 K, from a machine-learned potential, ±2 kJ/mol)

reaction: type | heat of reaction (kJ/mol) | Gibbs energy of reaction (kJ/mol) | log10 K
- ClCC1C2C=CC21 + ClCl → ClCC1C2C=CC21Cl + Cl: chlorination of a saturated carbon | -115.9 | -114.2 | 20.0
- ClCC1C2C=CC21 + BrBr → ClCC1C2C(Br)C(Br)C12: addition of bromine to the C=C bond | -177.2 | -129.3 | 22.6
- ClCC1C2C=CC21 + O → OCC1C2C=CC21 + Cl: exchange of chlorine for hydroxyl | 25.3 | 27.6 | -4.8
- ClCC1C2C=CC21 + Br → ClCC1C2CC(Br)C12: addition of hydrogen bromide to the C=C bond | -130.8 | -85.6 | 15.0
- ClCC1C2C=CC21 + Cl → ClCC1C2CC(Cl)C12: addition of hydrogen chloride to the C=C bond | -122.6 | -77.7 | 13.6
- ClCC1C2C=CC21 + [H][H] → ClCCC1C=CC1: opening of the three-membered ring with hydrogen | -191.4 | -158.1 | 27.7
- ClCC1C2C=CC21 + [H][H] → ClCC1CC=CC1: opening of the three-membered ring with hydrogen | -295.9 | -259.3 | 45.4
- ClCC1C2C=CC21 + [H][H] → ClCC1C2CCC12: hydrogenation of the C=C bond | -172.9 | -135.8 | 23.8